Reaction enthalpies from bond strengths (computed, gas phase, 298.15 K, bond dissociation enthalpies in kcal/mol, from a machine-learned potential, ±0.6 kcal/mol)

O=[N+]([O-])CCC(Cl)OC(F)(F)F + N (ammonia) -> NC(Cl)OC(F)(F)F + CC[N+](=O)[O-]
Broken: C-C in O=[N+]([O-])CCC(Cl)OC(F)(F)F 92.1, N-H in N (ammonia) 107.2
Formed: C-N in NC(Cl)OC(F)(F)F 91.7, C-H in CC[N+](=O)[O-] 102.9
ΔH = 199.3 - 194.6 = 4.7 kcal/mol